**Reaction energies (computed, gas phase, 298.15 K, machine-learned potential, ±3 kJ/mol)**

reaction	type	ΔH (kJ/mol)	ΔG (kJ/mol)
Sn1ccnn1 + chlorine, ClCl ⇌ Sn1cc(Cl)nn1 + hydrogen chloride, Cl	chlorination of the aromatic ring	-107.0	-105.2
Sn1ccnn1 + nitric acid, O[N+](=O)[O-] ⇌ O=[N+]([O-])c1cn(S)nn1 + water, O	nitration of the aromatic ring with nitric acid	-97.1	-92.6
COC(=O)OCC(N)=O + water, O ⇌ COC(=O)OCC(=O)O + ammonia, N	hydrolysis of the C(=O)-N bond	11.9	14.3
COC(=O)OCC(N)=O + methane, C ⇌ acetamide, CC(N)=O + dimethyl carbonate, COC(=O)OC	exchange of groups with methane	15.6	3.9
COC1CCCC1OC + chlorine, ClCl ⇌ COC1CCCC1OCCl + hydrogen chloride, Cl	chlorination of a saturated carbon	-138.0	-135.7
COC1CCCC1OC + chlorine, ClCl ⇌ COC1CCCC1(Cl)OC + hydrogen chloride, Cl	chlorination of a saturated carbon	-145.0	-143.0